Conformers of NC(=O)[C@@H]1C(=O)OC[C@@H]1[C@@H]1CO1 (computed, isolated molecules, atoms numbered as in the SMILES, hydrogens last, machine-learned potential, ±0.1 kcal/mol):

conformer: shape | ΔE (kcal/mol)
1: H13-N1-C2-O3 -178°; N1-C2-C4-C5 -22°; C8-C9-C10-C11 140°; hydrogen bond N1-H···O6 1.98 Å | 0.00
2: H13-N1-C2-O3 0°; N1-C2-C4-C5 -18°; C8-C9-C10-C11 41°; hydrogen bond N1-H···O6 1.97 Å | 1.57
3: H13-N1-C2-O3 -163°; N1-C2-C4-C5 -62°; C8-C9-C10-C11 152°; hydrogen bond N1-H···O6 2.29 Å | 2.43